Bond dissociation enthalpy by substituent (calculated, isolated molecules, 298.15 K, machine-learned potential, ±1.8 kJ/mol)

substituent: molecule | product | bond dissociation enthalpy (kJ/mol)
hydroxy: O=CCC(O)C=O | O=[C]C(O)CC=O + [H] | 379.7
chloromethyl: O=CCC(C=O)CCl | O=[C]C(CCl)CC=O + [H] | 377.1
cyano: N#CC(C=O)CC=O | N#CC([C]=O)CC=O + [H] | 385.5
H: O=CCCC=O | O=[C]CCC=O + [H] | 377.4
2-hydroxyethyl: O=CCC(C=O)CCO | O=[C]C(CC=O)CCO + [H] | 377.6
methylthio: CSC(C=O)CC=O | CSC([C]=O)CC=O + [H] | 384.4
2-oxopropyl: CC(=O)CC(C=O)CC=O | CC(=O)CC([C]=O)CC=O + [H] | 375.5

formyl: O=Cn1ccnn1 | O=Cn1c[c]nn1 + [H] | 504.2
acetamido: CC(=O)Nn1ccnn1 | CC(=O)Nn1c[c]nn1 + [H] | 500.2
trifluoromethyl: FC(F)(F)n1ccnn1 | FC(F)(F)n1c[c]nn1 + [H] | 504.9
4-chlorophenyl: Clc1ccc(-n2ccnn2)cc1 | Clc1ccc(-n2c[c]nn2)cc1 + [H] | 500.2
carboxymethyl: O=C(O)Cn1ccnn1 | O=C(O)Cn1c[c]nn1 + [H] | 501.0
carboxy: O=C(O)n1ccnn1 | O=C(O)n1c[c]nn1 + [H] | 505.5
ethyl: CCn1ccnn1 | CCn1c[c]nn1 + [H] | 499.1
dihydroxyboryl: OB(O)n1ccnn1 | OB(O)n1c[c]nn1 + [H] | 472.2
amino: Nn1ccnn1 | Nn1c[c]nn1 + [H] | 498.7
cyanomethyl: N#CCn1ccnn1 | N#CCn1c[c]nn1 + [H] | 502.2
ethynyl: C#Cn1ccnn1 | C#Cn1c[c]nn1 + [H] | 502.7
propargyl: C#CCn1ccnn1 | C#CCn1c[c]nn1 + [H] | 500.1
fluoro: Fn1ccnn1 | Fn1c[c]nn1 + [H] | 499.6
trimethylsilyl: C[Si](C)(C)n1ccnn1 | C[Si](C)(C)n1c[c]nn1 + [H] | 497.3
chloromethyl: ClCn1ccnn1 | ClCn1c[c]nn1 + [H] | 501.8
hydroxymethyl: OCn1ccnn1 | OCn1c[c]nn1 + [H] | 500.7
isopropenyl: C=C(C)n1ccnn1 | C=C(C)n1c[c]nn1 + [H] | 500.7
4-nitrophenyl: O=[N+]([O-])c1ccc(-n2ccnn2)cc1 | O=[N+]([O-])c1ccc(-n2c[c]nn2)cc1 + [H] | 503.1
H: c1c[nH]nn1 | [c]1c[nH]nn1 + [H] | 501.9
methoxymethyl: COCn1ccnn1 | COCn1c[c]nn1 + [H] | 500.2

carboxy: CC(=O)Oc1ncccc1C(=O)O | CC(=O)Oc1nc[c]cc1C(=O)O + [H] | 479.5
trifluoromethyl: CC(=O)Oc1ncccc1C(F)(F)F | CC(=O)Oc1nc[c]cc1C(F)(F)F + [H] | 480.7
vinyl: C=Cc1cccnc1OC(C)=O | C=Cc1c[c]cnc1OC(C)=O + [H] | 477.2
acetamido: CC(=O)Nc1cccnc1OC(C)=O | CC(=O)Nc1c[c]cnc1OC(C)=O + [H] | 477.0
bromo: CC(=O)Oc1ncccc1Br | CC(=O)Oc1nc[c]cc1Br + [H] | 477.8
isopropyl: CC(=O)Oc1ncccc1C(C)C | CC(=O)Oc1nc[c]cc1C(C)C + [H] | 476.5
ethyl: CCc1cccnc1OC(C)=O | CCc1c[c]cnc1OC(C)=O + [H] | 476.9
cyclopropyl: CC(=O)Oc1ncccc1C1CC1 | CC(=O)Oc1nc[c]cc1C1CC1 + [H] | 476.7
acetyl: CC(=O)Oc1ncccc1C(C)=O | CC(=O)Oc1nc[c]cc1C(C)=O + [H] | 478.8
mercapto: CC(=O)Oc1ncccc1S | CC(=O)Oc1nc[c]cc1S + [H] | 477.6
methyl: CC(=O)Oc1ncccc1C | CC(=O)Oc1nc[c]cc1C + [H] | 477.0
H: CC(=O)Oc1ccccn1 (2-acetoxypyridine) | CC(=O)Oc1cc[c]cn1 + [H] | 478.1
phenyl: CC(=O)Oc1ncccc1-c1ccccc1 | CC(=O)Oc1nc[c]cc1-c1ccccc1 + [H] | 477.3